# Computed bond lengths and angles of O=[N+]([O-])Oc1ncccc1C(F)(F)F (isolated molecules, atoms numbered as in the SMILES, hydrogens last)

bond	length (Å)
O1=N2	1.195
N2-O3	1.188
N2-O4	1.461
O4-C5	1.382
C5:N6	1.315
N6:C7	1.336
C7:C8	1.388
C8:C9	1.388
C9:C10	1.387
C10-C11	1.504
C11-F12	1.336
C11-F13	1.336
C11-F14	1.333
C10:C5	1.392

angle	value (degrees)
O1-N2-O3	132.0
O1-N2-O4	116.5
O3-N2-O4	111.6
N2-O4-C5	112.2
O4-C5-N6	116.7
O4-C5-C10	118.3
N6-C5-C10	124.9
C5-N6-C7	117.0
N6-C7-C8	123.2
C7-C8-C9	118.7
C8-C9-C10	118.6
C9-C10-C11	121.7
C9-C10-C5	117.4
C11-C10-C5	120.9